Conformers (computed, gas phase, atoms numbered as in the SMILES, hydrogens last, ±0.4 kJ/mol)

CC(C)(C)COC(=O)CF

conformer: shape, relative energy (kJ/mol)
- 1: C1-C2-C5-O6 61°; C2-C5-O6-C7 -180°; C5-O6-C7-O8 0°; O6-C7-C9-F10 0°, 0.0
- 2: C1-C2-C5-O6 -61°; C2-C5-O6-C7 -179°; C5-O6-C7-O8 0°; O6-C7-C9-F10 -180°, 0.9
- 3: C1-C2-C5-O6 -62°; C2-C5-O6-C7 106°; C5-O6-C7-O8 1°; O6-C7-C9-F10 -179°, 1.7
- 4: C1-C2-C5-O6 -178°; C2-C5-O6-C7 -107°; C5-O6-C7-O8 -1°; O6-C7-C9-F10 -2°, 1.9
- 5: C1-C2-C5-O6 60°; C2-C5-O6-C7 156°; C5-O6-C7-O8 -170°; O6-C7-C9-F10 44°, 31.4

CC(C)(C)COC(=O)CS

- 1: C1-C2-C5-O6 -64°; C2-C5-O6-C7 103°; C5-O6-C7-O8 4°; O6-C7-C9-S10 93°; C7-C9-S10-H24 63°, 0.0
- 2: C1-C2-C5-O6 60°; C2-C5-O6-C7 173°; C5-O6-C7-O8 2°; O6-C7-C9-S10 69°; C7-C9-S10-H24 -65°, 1.8
- 3: C1-C2-C5-O6 179°; C2-C5-O6-C7 177°; C5-O6-C7-O8 1°; O6-C7-C9-S10 -155°; C7-C9-S10-H24 -37°, 1.9
- 4: C1-C2-C5-O6 61°; C2-C5-O6-C7 180°; C5-O6-C7-O8 0°; O6-C7-C9-S10 -179°; C7-C9-S10-H24 180°, 6.9

CC(C)(C)COC(=O)Cc1ccccc1

- 1: C1-C2-C5-O6 179°; C2-C5-O6-C7 104°; C5-O6-C7-O8 6°; O6-C7-C9-C10 77°; C7-C9-C10-C11 -95°, 0.0
- 2: C1-C2-C5-O6 60°; C2-C5-O6-C7 168°; C5-O6-C7-O8 4°; O6-C7-C9-C10 71°; C7-C9-C10-C11 77°, 2.8
- 3: C1-C2-C5-O6 60°; C2-C5-O6-C7 175°; C5-O6-C7-O8 2°; O6-C7-C9-C10 77°; C7-C9-C10-C11 83°, 2.9
- 4: C1-C2-C5-O6 61°; C2-C5-O6-C7 179°; C5-O6-C7-O8 4°; O6-C7-C9-C10 81°; C7-C9-C10-C11 86°, 3.2